Computed bonds broken and formed (isolated molecules, 298.15 K, bond dissociation enthalpies in kcal/mol, ±0.5 kcal/mol)

CC(Br)[N+](=O)[O-] + CCl (chloromethane) → C (methane) + O=[N+]([O-])C(Br)CCl; broken H-C in CC(Br)[N+](=O)[O-] 101.1, C-Cl in CCl (chloromethane) 83.6; formed H-C in C (methane) 104.7, C-Cl in O=[N+]([O-])C(Br)CCl 81.2; ΔH 184.7 - 185.9 = -1.2 kcal/mol

CC#Cc1ccco1 (2-propynylfuran) + N (ammonia) → Nc1ccco1 (2-aminofuran) + C#CC (propyne); broken C-C in CC#Cc1ccco1 (2-propynylfuran) 146.9, N-H in N (ammonia) 107.2; formed C-N in Nc1ccco1 (2-aminofuran) 111.0, C-H in C#CC (propyne) 133.4; ΔH 254.1 - 244.4 = 9.7 kcal/mol

N#CCC(=O)CC(=O)C1CCC1 + S (hydrogen sulfide) → N#CCC(=O)S + CC(=O)C1CCC1 (acetylcyclobutane); broken C-C in N#CCC(=O)CC(=O)C1CCC1 81.9, S-H in S (hydrogen sulfide) 90.9; formed C-S in N#CCC(=O)S 74.9, C-H in CC(=O)C1CCC1 (acetylcyclobutane) 96.3; ΔH 172.8 - 171.2 = 1.6 kcal/mol